Calculated positions (Å), displacements from the relaxed shape (Å), forces (eV/Å, ±0.009) and work on the way back, half of force times distance (eV), distorted molecules. Atoms in the order of the SMILES, hydrogens last

## C=C(C)c1cc(C(C)C)[nH]n1

25
positions, displacements, forces, work
C -0.630 1.355 -3.049 0.000 0.000 0.000 0.014 -0.001 -0.011 0.000
C 0.540 1.120 -2.442 0.000 0.000 0.000 -0.012 -0.003 0.013 0.000
C 1.850 1.499 -3.065 0.000 0.000 0.000 -0.013 0.023 -0.012 0.000
C 0.599 0.476 -1.126 0.000 0.000 0.000 -0.078 0.039 -0.113 0.000
C -0.454 -0.053 -0.336 0.000 0.000 0.000 -2.653 -0.065 -0.603 0.000
C 0.150 -0.540 0.800 0.000 0.000 0.000 -0.059 -0.029 0.035 0.000
C -0.394 -1.176 2.040 0.000 0.000 0.000 0.014 -0.003 -0.001 0.000
C -1.705 -1.896 1.754 0.000 0.000 0.000 -0.009 -0.049 0.005 0.000
C -0.577 -0.136 3.148 0.000 0.000 0.000 -0.005 -0.011 0.004 0.000
N 1.474 -0.289 0.642 0.000 0.000 0.000 -0.032 -0.013 0.017 0.000
N 1.774 0.321 -0.518 0.000 0.000 0.000 0.006 -0.006 0.016 0.000
H -1.572 1.083 -2.596 0.000 0.000 0.000 -0.001 -0.001 0.007 0.000
H -0.663 1.828 -4.019 0.000 0.000 0.000 0.000 0.004 -0.002 0.000
H 2.413 2.157 -2.404 0.000 0.000 0.000 0.000 0.001 -0.005 0.000
H 1.687 2.001 -4.017 0.000 0.000 0.000 0.007 -0.015 0.016 0.000
H 2.467 0.616 -3.227 0.000 0.000 0.000 0.008 -0.004 0.001 0.000
H -1.607 -0.085 -0.592 -0.105 -0.003 -0.023 2.825 0.072 0.636 0.156
H 0.337 -1.915 2.381 0.000 0.000 0.000 -0.007 0.009 -0.005 0.000
H -2.460 -1.190 1.410 0.000 0.000 0.000 -0.009 0.013 0.000 0.000
H -2.083 -2.370 2.659 0.000 0.000 0.000 0.010 0.004 -0.005 0.000
H -1.580 -2.660 0.988 0.000 0.000 0.000 -0.002 0.020 0.012 0.000
H -1.326 0.597 2.850 0.000 0.000 0.000 0.001 0.012 -0.005 0.000
H 0.351 0.395 3.355 0.000 0.000 0.000 0.003 -0.002 0.002 0.000
H -0.913 -0.615 4.068 0.000 0.000 0.000 0.001 0.002 0.002 0.000
H 2.217 -0.525 1.274 0.000 0.000 0.000 -0.006 0.003 -0.005 0.000

Sum of the work: 0.156 eV. Energy above the relaxed shape: 0.172 eV

## COC(=O)/C=N/OC(=O)Cc1ccncc1

26
positions, displacements, forces, work
C 1.358 3.348 1.660 0.000 0.000 0.000 -0.025 -0.032 0.021 0.000
O 1.397 2.013 1.135 0.000 0.000 0.000 -0.002 0.031 0.019 0.000
C 2.456 1.764 0.365 0.000 0.000 0.000 0.013 -0.062 -0.046 0.000
O 3.323 2.559 0.102 0.000 0.000 0.000 -0.017 0.015 0.020 0.000
C 2.486 0.378 -0.171 0.000 0.000 0.000 0.057 0.036 -0.025 0.000
N 1.583 -0.447 0.180 0.000 0.000 0.000 -0.270 -0.478 -0.002 0.000
O 1.807 -1.681 -0.432 0.000 0.000 0.000 0.440 -0.415 -0.415 0.000
C 0.832 -2.699 -0.207 0.011 -0.087 -0.038 -2.105 10.741 5.112 0.576
O 0.965 -3.696 -0.646 0.000 0.000 0.000 1.450 -9.044 -4.134 0.000
C -0.366 -2.175 0.655 0.000 0.000 0.000 0.300 -0.707 -0.550 0.000
C -1.320 -1.350 -0.177 0.000 0.000 0.000 0.161 -0.100 0.051 0.000
C -1.540 -0.002 0.082 0.000 0.000 0.000 -0.013 -0.009 -0.013 0.000
C -2.439 0.696 -0.716 0.000 0.000 0.000 0.004 -0.028 0.006 0.000
N -3.109 0.153 -1.735 0.000 0.000 0.000 -0.004 0.004 -0.003 0.000
C -2.885 -1.141 -1.978 0.000 0.000 0.000 0.015 -0.003 0.017 0.000
C -2.011 -1.927 -1.237 0.000 0.000 0.000 -0.022 0.008 -0.041 0.000
H 1.336 4.069 0.849 0.000 0.000 0.000 0.003 0.017 -0.018 0.000
H 0.448 3.399 2.246 0.000 0.000 0.000 0.012 0.004 -0.006 0.000
H 2.229 3.532 2.283 0.000 0.000 0.000 0.009 0.007 0.000 0.000
H 3.294 0.125 -0.848 0.000 0.000 0.000 -0.007 0.008 0.010 0.000
H -0.042 -1.613 1.524 0.000 0.000 0.000 0.171 -0.065 -0.085 0.000
H -0.850 -3.097 0.971 0.000 0.000 0.000 -0.150 0.053 0.101 0.000
H -1.009 0.501 0.878 0.000 0.000 0.000 0.010 -0.001 -0.002 0.000
H -2.628 1.746 -0.530 0.000 0.000 0.000 -0.001 0.001 -0.002 0.000
H -3.432 -1.571 -2.806 0.000 0.000 0.000 -0.009 -0.003 -0.013 0.000
H -1.872 -2.971 -1.486 0.000 0.000 0.000 -0.023 0.021 -0.002 0.000

Sum of the work: 0.576 eV. Energy above the relaxed shape: 0.525 eV